Bond lengths and angles (computed, isolated molecules, atoms numbered as in the SMILES, hydrogens last)

**C[C@H]1C[C@H](CO)[C@H]1[N+](=O)[O-]**

bond	length (Å)
C1-C2	1.517
C2-C3	1.551
C3-C4	1.549
C4-C5	1.505
C5-O6	1.423
C4-C7	1.527
C7-N8	1.488
N8=O9	1.222
N8-O10	1.222
C7-C2	1.544

angle	value (degrees)
C1-C2-C3	113.4
C1-C2-C7	114.1
C3-C2-C7	86.5
C2-C3-C4	89.2
C3-C4-C5	119.6
C3-C4-C7	87.2
C5-C4-C7	117.9
C4-C5-O6	108.0
C4-C7-N8	118.1
C4-C7-C2	90.3
N8-C7-C2	116.8
C7-N8-O9	118.5
C7-N8-O10	116.4
O9-N8-O10	125.1

**C[C@H]1C[C@H](CO)[C@@H]1[N+](=O)[O-]**

bond	length (Å)
C1-C2	1.511
C2-C3	1.549
C3-C4	1.549
C4-C5	1.522
C5-O6	1.412
C4-C7	1.550
C7-N8	1.491
N8=O9	1.228
N8-O10	1.219
C7-C2	1.533

angle	value (degrees)
C1-C2-C3	119.4
C1-C2-C7	117.5
C3-C2-C7	87.5
C2-C3-C4	89.4
C3-C4-C5	114.2
C3-C4-C7	86.9
C5-C4-C7	117.7
C4-C5-O6	114.7
C4-C7-N8	117.7
C4-C7-C2	90.0
N8-C7-C2	119.1
C7-N8-O9	118.4
C7-N8-O10	117.4
O9-N8-O10	124.2

**C[C@H]1C[C@@H](CO)[C@@H]1[N+](=O)[O-]**

bond	length (Å)
C1-C2	1.510
C2-C3	1.550
C3-C4	1.547
C4-C5	1.508
C5-O6	1.411
C4-C7	1.537
C7-N8	1.487
N8=O9	1.227
N8-O10	1.217
C7-C2	1.527

angle	value (degrees)
C1-C2-C3	120.0
C1-C2-C7	118.9
C3-C2-C7	86.4
C2-C3-C4	89.0
C3-C4-C5	119.6
C3-C4-C7	86.2
C5-C4-C7	118.3
C4-C5-O6	112.7
C4-C7-N8	117.4
C4-C7-C2	90.2
N8-C7-C2	119.0
C7-N8-O9	116.4
C7-N8-O10	118.6
O9-N8-O10	125.0

**C[S@](=O)[C@H](C#N)CC(C)(C)C**

bond	length (Å)
C1-S2	1.794
S2=O3	1.478
S2-C4	1.851
C4-C5	1.456
C5#N6	1.157
C4-C7	1.530
C7-C8	1.537
C8-C9	1.528
C8-C10	1.527
C8-C11	1.527

angle	value (degrees)
C1-S2-O3	106.7
C1-S2-C4	96.2
O3-S2-C4	104.8
S2-C4-C5	108.0
S2-C4-C7	107.9
C5-C4-C7	114.1
C4-C5-N6	176.3
C4-C7-C8	115.8
C7-C8-C9	106.8
C7-C8-C10	111.7
C7-C8-C11	110.5
C9-C8-C10	109.1
C9-C8-C11	108.9
C10-C8-C11	109.7

**C[S@](=O)[C@@H](C#N)CC(C)(C)C**

bond	length (Å)
C1-S2	1.795
S2=O3	1.478
S2-C4	1.859
C4-C5	1.455
C5#N6	1.157
C4-C7	1.528
C7-C8	1.538
C8-C9	1.527
C8-C10	1.527
C8-C11	1.528

angle	value (degrees)
C1-S2-O3	106.7
C1-S2-C4	97.6
O3-S2-C4	105.0
S2-C4-C5	107.9
S2-C4-C7	111.9
C5-C4-C7	114.5
C4-C5-N6	176.4
C4-C7-C8	115.2
C7-C8-C9	110.5
C7-C8-C10	111.3
C7-C8-C11	106.9
C9-C8-C10	109.9
C9-C8-C11	108.8
C10-C8-C11	109.2

**C=C(CO/C=C/N)C(C)=O**

bond	length (Å)
C1=C2	1.336
C2-C3	1.498
C3-O4	1.408
O4-C5	1.367
C5=C6	1.336
C6-N7	1.413
C2-C8	1.487
C8-C9	1.507
C8=O10	1.218

angle	value (degrees)
C1-C2-C3	123.3
C1-C2-C8	122.5
C3-C2-C8	114.2
C2-C3-O4	109.4
C3-O4-C5	115.2
O4-C5-C6	127.2
C5-C6-N7	123.3
C2-C8-C9	119.6
C2-C8-O10	119.3
C9-C8-O10	121.1